Computed bond dissociation enthalpies (gas phase, 298.15 K, ±0.4 kcal/mol)

[SiH3]C1=CCC1

bond,radicals formed,bond dissociation enthalpy (kcal/mol)
C-H,[SiH3]C1=C[CH]C1 + hydrogen atom ([H]),89.2
Si-H,[SiH2]C1=CCC1 + hydrogen atom ([H]),90.1
C-H,[SiH3]C1=CC[CH]1 + hydrogen atom ([H]),92.0
C-Si,[SiH3] + [C]1=CCC1,99.0
C-H,[SiH3]C1=[C]CC1 + hydrogen atom ([H]),110.4

BrC1=CCCC1

bond,radicals formed,bond dissociation enthalpy (kcal/mol)
C-H,BrC1=C[CH]CC1 + hydrogen atom ([H]),84.0
C-Br,bromine atom ([Br]) + [C]1=CCCC1,84.8
C-H,BrC1=CCC[CH]1 + hydrogen atom ([H]),85.5
C-H,BrC1=CC[CH]C1 + hydrogen atom ([H]),97.0
C-H,BrC1=[C]CCC1 + hydrogen atom ([H]),115.5

BrC1C=CCC1

bond,radicals formed,bond dissociation enthalpy (kcal/mol)
C-Br,bromine atom ([Br]) + [CH]1C=CCC1,57.3
C-H,BrC1C=C[CH]C1 + hydrogen atom ([H]),84.6
C-H,Br[C]1C=CCC1 + hydrogen atom ([H]),86.1
C-H,BrC1[CH]CC=C1 + hydrogen atom ([H]),94.9
C-H,BrC1C=[C]CC1 + hydrogen atom ([H]),114.3
C-H,BrC1[C]=CCC1 + hydrogen atom ([H]),115.7

C#CC1C=CCC1

bond,radicals formed,bond dissociation enthalpy (kcal/mol)
C-H,C#C[C]1C=CCC1 + hydrogen atom ([H]),75.7
C-H,C#CC1C=C[CH]C1 + hydrogen atom ([H]),85.0
C-H,C#CC1[CH]CC=C1 + hydrogen atom ([H]),98.2
C-C,[C]#C + [CH]1C=CCC1,108.7
C-H,C#CC1C=[C]CC1 + hydrogen atom ([H]),113.9
C-H,C#CC1[C]=CCC1 + hydrogen atom ([H]),115.2
C-H,[C]#CC1C=CCC1 + hydrogen atom ([H]),133.2

C#CC1CCC=C1CO

bond,radicals formed,bond dissociation enthalpy (kcal/mol)
C-H,C#C[C]1CCC=C1CO + hydrogen atom ([H]),76.4
C-O,C#CC1CCC=C1[CH2] + hydroxyl radical ([OH]),79.1
C-H,C#CC1CCC=C1[CH]O + hydrogen atom ([H]),80.8
C-H,C#CC1C[CH]C=C1CO + hydrogen atom ([H]),84.9
C-H,C#CC1[CH]CC=C1CO + hydrogen atom ([H]),98.2
C-C,C#CC1[C]=CCC1 + [CH2]O,103.2
O-H,C#CC1CCC=C1C[O] + hydrogen atom ([H]),105.4
C-C,[C]#C + OCC1=CCC[CH]1,110.4
C-H,C#CC1CC[C]=C1CO + hydrogen atom ([H]),113.9
C-H,[C]#CC1CCC=C1CO + hydrogen atom ([H]),132.6

C#CCC1=CCCC1

bond,radicals formed,bond dissociation enthalpy (kcal/mol)
C-H,C#C[CH]C1=CCCC1 + hydrogen atom ([H]),77.9
C-H,C#CCC1=C[CH]CC1 + hydrogen atom ([H]),84.6
C-H,C#CCC1=CCC[CH]1 + hydrogen atom ([H]),85.6
C-C,C#C[CH2] + [C]1=CCCC1,94.0
C-H,C#CCC1=CC[CH]C1 + hydrogen atom ([H]),96.8
C-C,[C]#C + [CH2]C1=CCCC1,110.4
C-H,C#CCC1=[C]CCC1 + hydrogen atom ([H]),114.6
C-H,[C]#CCC1=CCCC1 + hydrogen atom ([H]),133.3

C#CCC1C=CCC1

bond,radicals formed,bond dissociation enthalpy (kcal/mol)
C-C,C#C[CH2] + [CH]1C=CCC1,63.3
C-H,C#CC[C]1C=CCC1 + hydrogen atom ([H]),83.5
C-H,C#CCC1C=C[CH]C1 + hydrogen atom ([H]),84.5
C-H,C#C[CH]C1C=CCC1 + hydrogen atom ([H]),89.2
C-H,C#CCC1[CH]CC=C1 + hydrogen atom ([H]),97.2
C-H,C#CCC1C=[C]CC1 + hydrogen atom ([H]),113.7
C-H,C#CCC1[C]=CCC1 + hydrogen atom ([H]),114.0
C-C,[C]#C + [CH2]C1C=CCC1,125.7
C-H,[C]#CCC1C=CCC1 + hydrogen atom ([H]),133.2

C#CCC1CCC=C1C

bond,radicals formed,bond dissociation enthalpy (kcal/mol)
C-C,C#C[CH2] + CC1=CCC[CH]1,64.5
C-H,C#CCC1C[CH]C=C1C + hydrogen atom ([H]),84.7
C-H,C#CC[C]1CCC=C1C + hydrogen atom ([H]),84.8
C-H,C#CCC1CCC=C1[CH2] + hydrogen atom ([H]),87.5
C-H,C#C[CH]C1CCC=C1C + hydrogen atom ([H]),89.1
C-H,C#CCC1[CH]CC=C1C + hydrogen atom ([H]),97.4
C-C,C#CCC1[C]=CCC1 + methyl radical ([CH3]),106.0
C-H,C#CCC1CC[C]=C1C + hydrogen atom ([H]),113.8
C-C,[C]#C + [CH2]C1CCC=C1C,125.7
C-H,[C]#CCC1CCC=C1C + hydrogen atom ([H]),133.1